## Computed enthalpies of isomers of C6H11NO3 (isolated molecules, 298.15 K, ±0.009 eV)

isomer: enthalpy above the lowest of these (eV)
COC/C=N/CCC(=O)O: 0.000
COC/C=N\CCC(=O)O: 0.117